A relaxed molecule: calculated positions (Å); atoms in the order of the SMILES, hydrogens last

atom x y z
C1 0.61 3.09 -1.25
C2 -0.04 1.75 -1.56
C3 -0.28 0.91 -0.33
O4 0.11 1.24 0.77
C5 -1.06 -0.38 -0.54
C6 -0.92 -1.31 0.64
C7 0.50 -1.80 0.78
O8 1.37 -1.62 -0.03
C9 0.80 -2.62 2.05
F10 0.00 -3.69 2.10
F11 2.05 -3.03 2.09
F12 0.55 -1.89 3.14
H13 0.78 3.65 -2.17
H14 -0.01 3.69 -0.59
H15 1.57 2.94 -0.75
H16 0.58 1.15 -2.23
H17 -1.00 1.88 -2.07
H18 -2.11 -0.11 -0.69
H19 -0.72 -0.85 -1.46
H20 -1.20 -0.81 1.57
H21 -1.57 -2.18 0.54

SMILES: CCC(=O)CCC(=O)C(F)(F)F